**Bond lengths and angles, calculated (isolated molecules, atoms numbered as in the SMILES, hydrogens last)**

**CO[C@H]1CCC[C@H](Sc2cn(C#C[N+](=O)[O-])cn2)C1**

| bond | length (Å) |
| --- | --- |
| C1-O2 | 1.409 |
| O2-C3 | 1.420 |
| C3-C4 | 1.526 |
| C4-C5 | 1.524 |
| C5-C6 | 1.527 |
| C6-C7 | 1.522 |
| C7-S8 | 1.819 |
| S8-C9 | 1.743 |
| C9:C10 | 1.362 |
| C10:N11 | 1.395 |
| N11-C12 | 1.337 |
| C12#C13 | 1.201 |
| C13-N14 | 1.392 |
| N14=O15 | 1.223 |
| N14-O16 | 1.223 |
| N11:C17 | 1.384 |
| C17:N18 | 1.296 |
| C7-C19 | 1.526 |
| C19-C3 | 1.521 |
| N18:C9 | 1.392 |

| angle | value (degrees) |
| --- | --- |
| C1-O2-C3 | 113.6 |
| O2-C3-C4 | 112.4 |
| O2-C3-C19 | 106.2 |
| C4-C3-C19 | 110.8 |
| C3-C4-C5 | 111.1 |
| C4-C5-C6 | 110.7 |
| C5-C6-C7 | 110.4 |
| C6-C7-S8 | 112.4 |
| C6-C7-C19 | 111.3 |
| S8-C7-C19 | 106.6 |
| C7-S8-C9 | 100.1 |
| S8-C9-C10 | 126.4 |
| S8-C9-N18 | 122.8 |
| C10-C9-N18 | 110.6 |

**CO[C@H]1CCC[C@@H](Sc2cn(C#C[N+](=O)[O-])cn2)C1**

| bond | length (Å) |
| --- | --- |
| C1-O2 | 1.409 |
| O2-C3 | 1.416 |
| C3-C4 | 1.523 |
| C4-C5 | 1.526 |
| C5-C6 | 1.526 |
| C6-C7 | 1.522 |
| C7-S8 | 1.819 |
| S8-C9 | 1.743 |
| C9:C10 | 1.362 |
| C10:N11 | 1.395 |
| N11-C12 | 1.337 |
| C12#C13 | 1.201 |
| C13-N14 | 1.392 |
| N14=O15 | 1.223 |
| N14-O16 | 1.223 |
| N11:C17 | 1.384 |
| C17:N18 | 1.296 |
| C7-C19 | 1.524 |
| C19-C3 | 1.520 |
| N18:C9 | 1.392 |

| angle | value (degrees) |
| --- | --- |
| C1-O2-C3 | 113.5 |
| O2-C3-C4 | 112.6 |
| O2-C3-C19 | 106.4 |
| C4-C3-C19 | 111.0 |
| C3-C4-C5 | 110.8 |
| C4-C5-C6 | 111.0 |
| C5-C6-C7 | 110.0 |
| C6-C7-S8 | 112.5 |
| C6-C7-C19 | 111.2 |
| S8-C7-C19 | 107.3 |
| C7-S8-C9 | 99.5 |
| S8-C9-C10 | 126.7 |
| S8-C9-N18 | 122.7 |
| C10-C9-N18 | 110.6 |

**O=C(CBr)c1cccc(F)c1**

| bond | length (Å) |
| --- | --- |
| O1=C2 | 1.212 |
| C2-C3 | 1.513 |
| C3-Br4 | 1.944 |
| C2-C5 | 1.492 |
| C5:C6 | 1.395 |
| C6:C7 | 1.390 |
| C7:C8 | 1.389 |
| C8:C9 | 1.386 |
| C9-F10 | 1.340 |
| C9:C11 | 1.378 |
| C11:C5 | 1.396 |

| angle | value (degrees) |
| --- | --- |
| O1-C2-C3 | 119.2 |
| O1-C2-C5 | 121.5 |
| C3-C2-C5 | 119.3 |
| C2-C3-Br4 | 109.5 |
| C2-C5-C6 | 122.6 |
| C2-C5-C11 | 117.3 |
| C6-C5-C11 | 120.1 |
| C5-C6-C7 | 120.0 |
| C6-C7-C8 | 120.4 |
| C7-C8-C9 | 118.5 |
| C8-C9-F10 | 118.5 |
| C8-C9-C11 | 122.5 |
| F10-C9-C11 | 119.0 |
| C9-C11-C5 | 118.6 |

**CN(C)CNS(=O)(=O)CCc1ccccc1**

| bond | length (Å) |
| --- | --- |
| C1-N2 | 1.455 |
| N2-C3 | 1.453 |
| N2-C4 | 1.456 |
| C4-N5 | 1.442 |
| N5-S6 | 1.632 |
| S6=O7 | 1.428 |
| S6=O8 | 1.429 |
| S6-C9 | 1.773 |
| C9-C10 | 1.523 |
| C10-C11 | 1.505 |
| C11:C12 | 1.392 |
| C12:C13 | 1.392 |
| C13:C14 | 1.389 |
| C14:C15 | 1.392 |
| C15:C16 | 1.389 |
| C16:C11 | 1.396 |

| angle | value (degrees) |
| --- | --- |
| C1-N2-C3 | 110.0 |
| C1-N2-C4 | 109.7 |
| C3-N2-C4 | 110.8 |
| N2-C4-N5 | 114.1 |
| C4-N5-S6 | 121.6 |
| N5-S6-O7 | 106.8 |
| N5-S6-O8 | 105.3 |
| N5-S6-C9 | 107.1 |
| O7-S6-O8 | 121.9 |
| O7-S6-C9 | 106.6 |
| O8-S6-C9 | 108.2 |
| S6-C9-C10 | 113.1 |
| C9-C10-C11 | 110.8 |
| C10-C11-C12 | 121.1 |